# Computed bond strengths (gas phase, 298.15 K, ±0.5 kcal/mol)

## CC(N)(O)C1CCC1

| bond | radicals formed | bond dissociation enthalpy (kcal/mol) |
| --- | --- | --- |
| C-C | methyl radical, [CH3] + N[C](O)C1CCC1 | 86.2 |
| C-C | C[C](N)O + [CH]1CCC1 | 86.9 |
| C-N | C[C](O)C1CCC1 + amino radical, [NH2] | 87.9 |
| C-O | C[C](N)C1CCC1 + hydroxyl radical, [OH] | 94.6 |
| C-H | CC(N)(O)[C]1CCC1 + hydrogen atom, [H] | 99.0 |
| C-H | CC(N)(O)C1[CH]CC1 + hydrogen atom, [H] | 99.3 |
| C-H | CC(N)(O)C1C[CH]C1 + hydrogen atom, [H] | 100.0 |
| N-H | CC([NH])(O)C1CCC1 + hydrogen atom, [H] | 101.5 |
| C-H | [CH2]C(N)(O)C1CCC1 + hydrogen atom, [H] | 102.5 |
| O-H | CC(N)([O])C1CCC1 + hydrogen atom, [H] | 104.4 |

## COC(C)CC(C)=O

| bond | radicals formed | bond dissociation enthalpy (kcal/mol) |
| --- | --- | --- |
| C-C | C[CH]OC + [CH2]C(C)=O | 79.9 |
| C-O | methyl radical, [CH3] + CC(=O)CC(C)[O] | 84.1 |
| C-C | COC(C)C[C]=O + methyl radical, [CH3] | 84.7 |
| C-C | [CH2]C(C)OC + acetyl radical, C[C]=O | 84.7 |
| C-C | CO[CH]CC(C)=O + methyl radical, [CH3] | 85.8 |
| C-O | methoxy radical, C[O] + C[CH]CC(C)=O | 86.1 |
| C-H | COC(C)[CH]C(C)=O + hydrogen atom, [H] | 92.6 |
| C-H | CO[C](C)CC(C)=O + hydrogen atom, [H] | 94.3 |
| C-H | [CH2]OC(C)CC(C)=O + hydrogen atom, [H] | 95.7 |
| C-H | [CH2]C(=O)CC(C)OC + hydrogen atom, [H] | 96.4 |
| C-H | [CH2]C(CC(C)=O)OC + hydrogen atom, [H] | 101.9 |

## CNc1cncc(C)c1

| bond | radicals formed | bond dissociation enthalpy (kcal/mol) |
| --- | --- | --- |
| C-N | methyl radical, [CH3] + Cc1cncc([NH])c1 | 72.4 |
| N-H | C[N]c1cncc(C)c1 + hydrogen atom, [H] | 88.7 |
| C-H | [CH2]c1cncc(NC)c1 + hydrogen atom, [H] | 89.7 |
| C-H | [CH2]Nc1cncc(C)c1 + hydrogen atom, [H] | 91.4 |
| C-N | C[NH] + Cc1c[c]cnc1 | 100.5 |
| C-C | CNc1c[c]cnc1 + methyl radical, [CH3] | 103.4 |
| C-H | CNc1[c]ncc(C)c1 + hydrogen atom, [H] | 106.0 |
| C-H | CNc1cn[c]c(C)c1 + hydrogen atom, [H] | 107.9 |
| C-H | CNc1[c]c(C)cnc1 + hydrogen atom, [H] | 112.1 |

## isopropylacetylene, C#CC(C)C

| bond | radicals formed | bond dissociation enthalpy (kcal/mol) |
| --- | --- | --- |
| C-C | C#C[CH]C + methyl radical, [CH3] | 77.9 |
| C-H | C#C[C](C)C + hydrogen atom, [H] | 86.5 |
| C-H | C#CC([CH2])C + hydrogen atom, [H] | 102.7 |
| C-C | [C]#C + isopropyl radical, C[CH]C | 123.3 |
| C-H | [C]#CC(C)C + hydrogen atom, [H] | 133.1 |